## Electron affinities of radicals (calculated, isolated molecules, 298.15 K, ±0.4 kcal/mol)

radical: anion | electron affinity (kcal/mol)
CC(=O)[C]1CN1: CC(=O)[C-]1CN1 | 34.6
CC(=O)C1C[N]1: CC(=O)C1C[N-]1 | 36.3
CC(=O)NC1C[N]1: CC(=O)NC1C[N-]1 | 38.1
[CH2]C(=O)NC1CN1: [CH2-]C(=O)NC1CN1 | 39.9
[CH2]C(=O)OC1CN1: [CH2-]C(=O)OC1CN1 | 45.5
[CH2]C(=O)C1CN1: [CH2-]C(=O)C1CN1 | 49.5
CC(=O)[N]C1CN1: CC(=O)[N-]C1CN1 | 61.7